# Enthalpies of isomers (computed, isolated molecules, 298.15 K)

## C11H12F2O (±0.2 kcal/mol)

isomer	ΔH relative to the lowest isomer listed (kcal/mol)
COC/C=C/c1cccc(C(F)F)c1	0.0
COC/C=C\c1cccc(C(F)F)c1	1.0

## C9H17F3N2OSSi (±0.3 kcal/mol)

isomer	ΔH relative to the lowest isomer listed (kcal/mol)
C[Si@](CN)(C/C=N\O)[C@H]1SCC[C@@H]1C(F)(F)F	0.0
C[Si@](CN)(C/C=N/O)[C@H]1SCC[C@@H]1C(F)(F)F	1.1
C[Si@](CN)(C/C=N/O)[C@@H]1SCC[C@H]1C(F)(F)F	1.9
C[Si@](CN)(C/C=N/O)[C@@H]1SCC[C@@H]1C(F)(F)F	3.1

## C8H9NO3S2 (±0.2 kcal/mol)

isomer	ΔH relative to the lowest isomer listed (kcal/mol)
CC(=O)/C(=C\c1ccns1)S(C)(=O)=O	0.0
CC(=O)/C(=C/c1ccns1)S(C)(=O)=O	4.2

## C7H11NO (±0.19 kcal/mol)

isomer	ΔH relative to the lowest isomer listed (kcal/mol)
C=C[C@H]1C(=O)N[C@@H]1CC	0.0
C=C[C@H]1C(=O)N[C@H]1CC	0.8

## C4H11N3S (±0.4 kcal/mol)

isomer	ΔH relative to the lowest isomer listed (kcal/mol)
CCNC(=S)NCN	0.0
CNC(=S)NN(C)C	26.5
NN[C@H]1CNCSC1	34.9
NN1CCN(S)CC1	43.5

## C12H23BrO4 (±0.3 kcal/mol)

isomer	ΔH relative to the lowest isomer listed (kcal/mol)
CCO[C@]1([C@H](O)OC)CC[C@@](Br)(OC)C[C@H]1C	0.0
CCO[C@]1([C@H](O)OC)CC[C@](Br)(OC)C[C@H]1C	0.2
CCO[C@]1([C@H](O)OC)CC[C@](Br)(OC)C[C@@H]1C	0.6
CCO[C@]1([C@H](O)OC)CC[C@@](Br)(OC)C[C@@H]1C	2.7

## C5H10O2S2 (±0.4 kcal/mol)

isomer	ΔH relative to the lowest isomer listed (kcal/mol)
CSC[C@H](S)OC(C)=O	0.0
CS/C(C)=C\S(C)(=O)=O	26.7

## C13H17NO (±0.2 kcal/mol)

isomer	ΔH relative to the lowest isomer listed (kcal/mol)
C#C[C@H]1CC[C@@H](C[C@@H](C#C)NC(C)=O)C1	0.0
C#C[C@H]1CC[C@@H](C[C@H](C#C)NC(C)=O)C1	0.0
C#C[C@H]1CC[C@H](C[C@@H](C#C)NC(C)=O)C1	0.2
C#C[C@H]1CC[C@H](C[C@H](C#C)NC(C)=O)C1	0.2